**Vibrations of CCO[C@@H]1CC[C@@H]2O[C@](O)(CC)N(C)[C@@](C)(C(N)=O)[C@@H]21, C14H26N2O4 (calculated, isolated molecules, harmonic)**

Harmonic vibrations (cm^-1): 42, 53, 62, 81, 90, 97, 104, 117, 146, 156, 175, 196, 212, 232, 250, 265, 267, 274, 300, 314, 327, 340, 354, 377, 399, 409, 428, 452, 474, 488, 527, 572, 592, 606, 616, 652, 702, 710, 732, 752, 777, 805, 822, 830, 832, 874, 903, 916, 935, 951, 976, 998, 1010, 1017, 1041, 1065, 1067, 1082, 1098, 1117, 1129, 1130, 1138, 1146, 1155, 1164, 1172, 1177, 1190, 1205, 1218, 1250, 1264, 1277, 1290, 1303, 1307, 1314, 1321, 1346, 1351, 1367, 1375, 1385, 1395, 1402, 1405, 1411, 1415, 1447, 1456, 1480, 1480, 1490, 1493, 1497, 1499, 1506, 1508, 1514, 1517, 1519, 1529, 1534, 1623, 1726, 2970, 2994, 3006, 3012, 3014, 3038, 3042, 3048, 3052, 3058, 3072, 3078, 3101, 3106, 3108, 3114, 3117, 3128, 3131, 3133, 3138, 3148, 3156, 3596, 3608, 3754
Zero-point energy: 253.9 kcal/mol
Entropy at 298.15 K (vibrations below 60 cm^-1 counted as 60): 616.1 J/(mol K)
Rotational constants (GHz): 0.450, 0.328, 0.287